Conformers (calculated, gas phase, atoms numbered as in the SMILES, hydrogens last, ±0.4 kJ/mol):

**O=C(CO)NCC1CC1**

| conformer | shape | energy above the lowest (kJ/mol) |
| --- | --- | --- |
| 1 | O1-C2-C3-O4 2°; C2-C3-O4-H12 -2°; O1-C2-N5-C6 -4°; C2-N5-C6-C7 -93°; N5-C6-C7-C8 148°; hydrogen bond O4-H···O1 1.98 Å | 0.00 |
| 2 | O1-C2-C3-O4 3°; C2-C3-O4-H12 -3°; O1-C2-N5-C6 -6°; C2-N5-C6-C7 -86°; N5-C6-C7-C8 -83°; hydrogen bond O4-H···O1 1.98 Å | 0.84 |
| 3 | O1-C2-C3-O4 -4°; C2-C3-O4-H12 4°; O1-C2-N5-C6 2°; C2-N5-C6-C7 -167°; N5-C6-C7-C8 -80°; hydrogen bond O4-H···O1 1.98 Å | 0.84 |
| 4 | O1-C2-C3-O4 177°; C2-C3-O4-H12 179°; O1-C2-N5-C6 -3°; C2-N5-C6-C7 -96°; N5-C6-C7-C8 148° | 3.10 |
| 5 | O1-C2-C3-O4 2°; C2-C3-O4-H12 -2°; O1-C2-N5-C6 1°; C2-N5-C6-C7 -98°; N5-C6-C7-C8 38°; hydrogen bond O4-H···O1 1.98 Å | 3.84 |

**CB(C)CS**

| conformer | shape | energy above the lowest (kJ/mol) |
| --- | --- | --- |
| 1 | C1-B2-C4-S5 -91°; B2-C4-S5-H14 75° | 0.00 |
| 2 | C1-B2-C4-S5 -180°; B2-C4-S5-H14 -180° | 7.63 |
| 3 | C1-B2-C4-S5 179°; B2-C4-S5-H14 180° | 10.72 |
| 4 | C1-B2-C4-S5 -2°; B2-C4-S5-H14 -44° | 10.81 |

14
CB(C)CS conformer 1, 0.00 kJ/mol
C -1.189 -0.665 0.749
B -0.128 0.044 -0.173
C -0.383 1.496 -0.718
C 1.157 -0.731 -0.609
S 2.083 -0.104 0.857
H -2.042 -0.932 0.114
H -0.842 -1.589 1.212
H -1.586 -0.011 1.525
H -0.823 2.160 0.026
H 0.502 1.976 -1.135
H -1.116 1.416 -1.529
H 1.171 -1.817 -0.608
H 1.696 -0.343 -1.469
H 1.499 -0.902 1.758

14
CB(C)CS conformer 2, 7.63 kJ/mol
C -1.187 -0.587 -1.241
B -0.199 0.078 -0.223
C -0.036 1.631 -0.154
C 0.621 -0.873 0.729
S 1.732 -0.016 1.875
H -1.221 -1.675 -1.214
H -0.933 -0.273 -2.257
H -2.198 -0.205 -1.069
H -0.269 1.982 0.856
H -0.647 2.183 -0.865
H 1.013 1.903 -0.307
H -0.094 -1.485 1.286
H 1.188 -1.564 0.101
H 2.230 -1.098 2.483

14
CB(C)CS conformer 3, 10.72 kJ/mol
C 0.839 -1.489 -0.480
B -0.041 -0.237 -0.125
C -1.548 -0.217 -0.545
C 0.672 0.937 0.646
S -0.387 2.359 1.015
H 0.404 -2.391 -0.041
H 0.827 -1.659 -1.560
H 1.878 -1.422 -0.159
H -2.059 -1.085 -0.118
H -2.104 0.676 -0.269
H -1.625 -0.347 -1.629
H 1.533 1.250 0.049
H 1.082 0.521 1.571
H 0.528 3.103 1.646

14
CB(C)CS conformer 4, 10.81 kJ/mol
C 0.779 1.064 0.753
B -0.186 -0.011 0.159
C -1.682 -0.089 0.621
C 0.292 -1.048 -0.927
S 1.993 -0.974 -1.556
H 1.752 0.636 1.000
H 0.985 1.806 -0.028
H 0.382 1.599 1.614
H -2.166 0.880 0.465
H -2.280 -0.855 0.130
H -1.722 -0.257 1.701
H 0.201 -2.039 -0.468
H -0.415 -1.065 -1.761
H 2.067 0.352 -1.705

**Cc1cc2nc(C(N)=O)c(N)nc2cc1S**

| conformer | shape | energy above the lowest (kJ/mol) |
| --- | --- | --- |
| 1 | N5-C6-C7-N8 1°; C6-C7-N8-H21 -179°; C6-C10-N11-H23 -180°; C14-C15-S16-H26 0°; hydrogen bond N11-H···O9 1.92 Å | 0.00 |
| 2 | N5-C6-C7-N8 1°; C6-C7-N8-H21 0°; C6-C10-N11-H23 -177°; C14-C15-S16-H26 -156°; hydrogen bond N11-H···O9 1.92 Å | 4.17 |